**Isomers, calculated (isolated molecules, 298.15 K)**

C7H9NOS (±1.9 kJ/mol):

isomer: ΔH relative to the lowest isomer listed (kJ/mol)
CC#CC[C@@](O)(C#N)SC: 204
N/C=C(\O)Cc1cccs1: 63
Nc1ccc([C@@H](O)S)cc1: 0
N/C=C\[C@@H](O)c1cccs1: 82
NC/C(O)=C/c1cccs1: 56
NCC(=S)Cc1ccco1: 129
C[S@@](=O)C=C=CCCC#N: 254
CS/C=C/C(=O)CCC#N: 79

C15H27N3O3S2 (±1.4 kJ/mol):

CS[C@@]1(O)COC[C@@]2(CO[C@@]34CNCC[C@@H]3CCS4)NCN[C@H]21: 0
CS[C@@]1(O)COC[C@@]2(CO[C@@]34CNCC[C@H]3CCS4)NCN[C@@H]21: 41
CS[C@@]1(O)COC[C@@]2(CO[C@]34CNCC[C@@H]3CCS4)NCN[C@@H]21: 31
CS[C@@]1(O)COC[C@@]2(CO[C@]34CNCC[C@H]3CCS4)NCN[C@@H]21: 38

C6H7NO3 (±0.8 kJ/mol):

CC(=O)O/C=C(/O)CC#N: 15
CC(=O)O/C=C(\O)CC#N: 0

C15H13NO (±3 kJ/mol):

CC(=O)c1cccc(/C=C/c2ccncc2)c1: 73
NC(=O)/C=C/c1cccc(-c2ccccc2)c1: 0
CC(=O)/C=C/c1cccc(-c2ccncc2)c1: 74

C7H11NO4S (±1 kJ/mol):

CC(=O)C/C=N/OC(=O)C[S@@](C)=O: 9
CC(=O)C/C=N\OC(=O)C[S@@](C)=O: 0

C6H10BrNO (±0.8 kJ/mol):

NCC/C=C/C(=O)CBr: 0
NCC/C=C\C(=O)CBr: 7

C4H9N3OSSi (±1.9 kJ/mol):

C[Si](C)(C)Sc1nnon1: 231
C[Si](C)(C)Oc1nnsn1: 0

C5H13N3O (±0.8 kJ/mol):

CN(C)C/C(CN)=N/O: 0
CN(C)C/C(CN)=N\O: 4